Calculated conformers (isolated molecules, atoms numbered as in the SMILES, hydrogens last, ±0.004 eV)

C=CO[C@@H](/C=C\c1ccc(F)cc1)C(N)=O

conformer,shape,energy above the lowest (eV)
1,C1-C2-O3-C4 0°; C2-O3-C4-C5 78°; O3-C4-C5-C6 -133°; C5-C6-C7-C8 137°; O3-C4-C14-N15 -11°,0.000
2,C1-C2-O3-C4 5°; C2-O3-C4-C5 165°; O3-C4-C5-C6 -135°; C5-C6-C7-C8 143°; O3-C4-C14-N15 -31°,0.026
3,C1-C2-O3-C4 -169°; C2-O3-C4-C5 71°; O3-C4-C5-C6 -131°; C5-C6-C7-C8 139°; O3-C4-C14-N15 -10°,0.065
4,C1-C2-O3-C4 167°; C2-O3-C4-C5 161°; O3-C4-C5-C6 -133°; C5-C6-C7-C8 140°; O3-C4-C14-N15 -21°,0.097

O/N=C(/S)CCF

conformer,shape,energy above the lowest (eV)
1,H8-O1-N2-C3 -177°; N2-C3-S4-H9 3°; N2-C3-C5-C6 -79°; C3-C5-C6-F7 -178°,0.000
2,H8-O1-N2-C3 -179°; N2-C3-S4-H9 150°; N2-C3-C5-C6 -86°; C3-C5-C6-F7 -66°,0.029
3,H8-O1-N2-C3 -178°; N2-C3-S4-H9 -157°; N2-C3-C5-C6 -86°; C3-C5-C6-F7 -177°,0.054
4,H8-O1-N2-C3 179°; N2-C3-S4-H9 6°; N2-C3-C5-C6 -106°; C3-C5-C6-F7 62°,0.056

C[C@@H](C(=O)c1c[nH]c(C(F)(F)F)n1)[C@@H]1CCC[C@H]1SC(F)(F)F

conformer,shape,energy above the lowest (eV)
1,C1-C2-C3-O4 98°; C2-C3-C5-C6 176°; N7-C8-C9-F10 117°; C1-C2-C14-C15 176°; C17-C18-S19-C20 -72°,0.000
2,C1-C2-C3-O4 109°; C2-C3-C5-C6 178°; N7-C8-C9-F10 -116°; C1-C2-C14-C15 -61°; C17-C18-S19-C20 -83°,0.002
3,C1-C2-C3-O4 98°; C2-C3-C5-C6 177°; N7-C8-C9-F10 15°; C1-C2-C14-C15 176°; C17-C18-S19-C20 -68°,0.002
4,C1-C2-C3-O4 54°; C2-C3-C5-C6 180°; N7-C8-C9-F10 115°; C1-C2-C14-C15 -178°; C17-C18-S19-C20 -81°,0.003
5,C1-C2-C3-O4 110°; C2-C3-C5-C6 177°; N7-C8-C9-F10 4°; C1-C2-C14-C15 -54°; C17-C18-S19-C20 -174°,0.023

C[C@@H](C(=O)c1c[nH]c(C(F)(F)F)n1)[C@H]1CCC[C@@H]1SC(F)(F)F

conformer,shape,energy above the lowest (eV)
1,C1-C2-C3-O4 38°; C2-C3-C5-C6 -174°; N7-C8-C9-F10 -4°; C1-C2-C14-C15 66°; C17-C18-S19-C20 78°,0.000
2,C1-C2-C3-O4 21°; C2-C3-C5-C6 -177°; N7-C8-C9-F10 120°; C1-C2-C14-C15 -53°; C17-C18-S19-C20 79°,0.062
3,C1-C2-C3-O4 42°; C2-C3-C5-C6 -178°; N7-C8-C9-F10 116°; C1-C2-C14-C15 178°; C17-C18-S19-C20 70°,0.070
4,C1-C2-C3-O4 91°; C2-C3-C5-C6 176°; N7-C8-C9-F10 115°; C1-C2-C14-C15 58°; C17-C18-S19-C20 79°,0.076
5,C1-C2-C3-O4 102°; C2-C3-C5-C6 177°; N7-C8-C9-F10 125°; C1-C2-C14-C15 -178°; C17-C18-S19-C20 73°,0.087